Computed conformers (gas phase, atoms numbered as in the SMILES, hydrogens last, ±0.4 kJ/mol):

**CC(=O)Nc1coc(CO)n1**

conformer: shape | ΔE (kJ/mol)
1: C1-C2-N4-C5 179°; C2-N4-C5-C6 1°; O7-C8-C9-O10 179°; C8-C9-O10-H19 2°; hydrogen bond O10-H···N11 2.15 Å | 0.0
2: C1-C2-N4-C5 -179°; C2-N4-C5-C6 0°; O7-C8-C9-O10 -54°; C8-C9-O10-H19 59° | 4.3
3: C1-C2-N4-C5 179°; C2-N4-C5-C6 1°; O7-C8-C9-O10 67°; C8-C9-O10-H19 -170° | 10.4
4: C1-C2-N4-C5 1°; C2-N4-C5-C6 -3°; O7-C8-C9-O10 179°; C8-C9-O10-H19 2°; hydrogen bond O10-H···N11 2.16 Å | 18.5
5: C1-C2-N4-C5 0°; C2-N4-C5-C6 -1°; O7-C8-C9-O10 51°; C8-C9-O10-H19 -61° | 23.0

**C=C(C)/C=C\Cl**

1: C1-C2-C4-C5 -179° | 0.0
2: C1-C2-C4-C5 38° | 5.5

**C#CC/C=C/c1cccc(O)c1**

1: C2-C3-C4-C5 1°; C4-C5-C6-C7 167°; C9-C10-O11-H21 1° | 0.0
2: C2-C3-C4-C5 0°; C4-C5-C6-C7 13°; C9-C10-O11-H21 -180° | 0.3
3: C2-C3-C4-C5 1°; C4-C5-C6-C7 166°; C9-C10-O11-H21 180° | 0.3
4: C2-C3-C4-C5 123°; C4-C5-C6-C7 -171°; C9-C10-O11-H21 0° | 2.5
5: C2-C3-C4-C5 123°; C4-C5-C6-C7 11°; C9-C10-O11-H21 0° | 2.5

**CC#C[C@H]1C=C[C@H](OC(F)(F)F)C=C1**

1: C6-C7-O8-C9 119°; C7-O8-C9-F10 60° | 0.0
2: C6-C7-O8-C9 119°; C7-O8-C9-F10 60° | 0.0
3: C6-C7-O8-C9 -48°; C7-O8-C9-F10 -165° | 7.8

**Cc1ccc([C@@H]2C(=O)NC(=O)[C@@H]2C(C)(C)C)cc1**

1: C4-C5-C6-C7 51°; C10-C12-C13-C14 -176° | 0.0
2: C4-C5-C6-C7 26°; C10-C12-C13-C14 178° | 3.5
3: C4-C5-C6-C7 27°; C10-C12-C13-C14 179° | 3.6

**N=CC[SiH3]**

1: N1-C2-C3-Si4 1° | 0.0
2: N1-C2-C3-Si4 102° | 0.2
3: N1-C2-C3-Si4 102° | 3.5